Bond lengths and angles of C(#C[C@H]1CNc2cc3cnccc3nc21)c1cccnc1, calculated (isolated molecules, atoms numbered as in the SMILES, hydrogens last):

{"bond": "C1#C2", "length_angstrom": 1.208}
{"bond": "C2-C3", "length_angstrom": 1.453}
{"bond": "C3-C4", "length_angstrom": 1.542}
{"bond": "C4-N5", "length_angstrom": 1.470}
{"bond": "N5-C6", "length_angstrom": 1.390}
{"bond": "C6:C7", "length_angstrom": 1.366}
{"bond": "C7:C8", "length_angstrom": 1.419}
{"bond": "C8:C9", "length_angstrom": 1.416}
{"bond": "C9:N10", "length_angstrom": 1.314}
{"bond": "N10:C11", "length_angstrom": 1.358}
{"bond": "C11:C12", "length_angstrom": 1.372}
{"bond": "C12:C13", "length_angstrom": 1.407}
{"bond": "C13:N14", "length_angstrom": 1.373}
{"bond": "N14:C15", "length_angstrom": 1.298}
{"bond": "C1-C16", "length_angstrom": 1.428}
{"bond": "C16:C17", "length_angstrom": 1.396}
{"bond": "C17:C18", "length_angstrom": 1.385}
{"bond": "C18:C19", "length_angstrom": 1.390}
{"bond": "C19:N20", "length_angstrom": 1.336}
{"bond": "N20:C21", "length_angstrom": 1.331}
{"bond": "C15-C3", "length_angstrom": 1.517}
{"bond": "C21:C16", "length_angstrom": 1.400}
{"bond": "C15:C6", "length_angstrom": 1.426}
{"bond": "C13:C8", "length_angstrom": 1.413}
{"bond": "C3-H22", "length_angstrom": 1.095}
{"bond": "C4-H23", "length_angstrom": 1.086}
{"bond": "C4-H24", "length_angstrom": 1.094}
{"bond": "N5-H25", "length_angstrom": 1.007}
{"bond": "C7-H26", "length_angstrom": 1.082}
{"bond": "C9-H27", "length_angstrom": 1.085}
{"bond": "C11-H28", "length_angstrom": 1.081}
{"bond": "C12-H29", "length_angstrom": 1.080}
{"bond": "C17-H30", "length_angstrom": 1.080}
{"bond": "C18-H31", "length_angstrom": 1.080}
{"bond": "C19-H32", "length_angstrom": 1.082}
{"bond": "C21-H33", "length_angstrom": 1.082}

{"angle": "C2-C1-C16", "value_degrees": 178.9}
{"angle": "C1-C2-C3", "value_degrees": 178.9}
{"angle": "C2-C3-C4", "value_degrees": 114.1}
{"angle": "C2-C3-C15", "value_degrees": 114.8}
{"angle": "C4-C3-C15", "value_degrees": 101.4}
{"angle": "C3-C4-N5", "value_degrees": 103.0}
{"angle": "C4-N5-C6", "value_degrees": 107.7}
{"angle": "N5-C6-C7", "value_degrees": 131.3}
{"angle": "N5-C6-C15", "value_degrees": 109.5}
{"angle": "C7-C6-C15", "value_degrees": 119.1}
{"angle": "C6-C7-C8", "value_degrees": 116.5}
{"angle": "C7-C8-C9", "value_degrees": 122.7}
{"angle": "C7-C8-C13", "value_degrees": 119.9}
{"angle": "C9-C8-C13", "value_degrees": 117.4}